**Bonds broken and formed, computed (gas phase, 298.15 K, bond dissociation enthalpies in kJ/mol, ±2 kJ/mol)**

C=CC(O)C(=O)OCC(C)C + C → C=CC + CC(C)COC(=O)CO
Broken: C-C in C=CC(O)C(=O)OCC(C)C 360.8, C-H in C 438.0
Formed: C-C in C=CC 423.0, C-H in CC(C)COC(=O)CO 354.7
ΔH = 798.8 - 777.7 = 21.1 kJ/mol

CS(=O)(=O)CN=CCCl + S → CS(=O)(=O)CN=CC(S)Cl + [H][H]
Broken: C-H in CS(=O)(=O)CN=CCCl 362.3, S-H in S 380.5
Formed: C-S in CS(=O)(=O)CN=CC(S)Cl 249.4, H-H in [H][H] 435.4
ΔH = 742.8 - 684.8 = 58.0 kJ/mol